**Calculated interaction energies of C=CCC(=O)O and chloromethane, CCl, H···Cl (gas phase, molecules kept rigid in the shapes that they have in contact, zero with the same shapes far apart, machine-learned potential, ±0.4 kJ/mol)**

{"distance_angstrom": 1.91, "interaction_energy_kj_per_mol": -7}
{"distance_angstrom": 2.11, "interaction_energy_kj_per_mol": -23}
{"distance_angstrom": 2.31, "interaction_energy_kj_per_mol": -26}
{"distance_angstrom": 2.51, "interaction_energy_kj_per_mol": -25}
{"distance_angstrom": 2.71, "interaction_energy_kj_per_mol": -21}
{"distance_angstrom": 3.01, "interaction_energy_kj_per_mol": -16}
{"distance_angstrom": 3.31, "interaction_energy_kj_per_mol": -12}
{"distance_angstrom": 3.81, "interaction_energy_kj_per_mol": -7}
{"distance_angstrom": 4.31, "interaction_energy_kj_per_mol": -4}
{"distance_angstrom": 5.31, "interaction_energy_kj_per_mol": -2}
{"distance_angstrom": 6.31, "interaction_energy_kj_per_mol": -1}
{"distance_angstrom": 8.31, "interaction_energy_kj_per_mol": 0}